Bond dissociation enthalpy by substituent, computed (isolated molecules, 298.15 K, ±2 kJ/mol)

substituent: molecule; product; bond dissociation enthalpy (kJ/mol)
vinyl: C=CCNc1cccc(C(=O)O)c1; [CH2]C=C + [NH]c1cccc(C(=O)O)c1; 249.4
acetyl: CC(=O)CNc1cccc(C(=O)O)c1; [CH2]C(C)=O + [NH]c1cccc(C(=O)O)c1; 293.8
acetamido: CC(=O)NCNc1cccc(C(=O)O)c1; [CH2]NC(C)=O + [NH]c1cccc(C(=O)O)c1; 299.9
cyclopropyl: O=C(O)c1cccc(NCC2CC2)c1; [NH]c1cccc(C(=O)O)c1 + [CH2]C1CC1; 303.1
trifluoromethyl: O=C(O)c1cccc(NCC(F)(F)F)c1; [NH]c1cccc(C(=O)O)c1 + [CH2]C(F)(F)F; 312.2